Enthalpies of isomers of C13H13F2NO2S, computed (gas phase, 298.15 K, machine-learned potential, ±0.3 kcal/mol)

| isomer | ΔH relative to the lowest isomer listed (kcal/mol) |
| --- | --- |
| O=C(O)[C@H](c1ccc(/C=N/C2CSC2)cc1)C(F)F | 0.0 |
| O=C(O)[C@H](c1ccc(/C=N\C2CSC2)cc1)C(F)F | 5.8 |